## Isomers, computed (isolated molecules, 298.15 K)

### C9H16N2O (±0.5 kcal/mol)

isomer: relative enthalpy (kcal/mol)
- C=CN1CCC(NC(C)=O)CC1: 0.0
- NC(=O)C1CCN(C2CC2)CC1: 7.4
- CC(=O)N[C@H]1CCN(C2CC2)C1: 14.1
- CC(C)(C)[C@H]1CN(C#N)CCO1: 16.1
- CC(=O)N1CCN(C2CC2)CC1: 17.5
- CC(C)(C)N1CCO[C@H](C#N)C1: 19.7
- C=CC1CCN(NC(C)=O)CC1: 20.9
- C=CCCNC(=O)[C@H](N)C1CC1: 21.0
- CC#CCNC(=O)[C@H](N)C(C)C: 22.9
- C#C[C@H](N)C(=O)NCC(C)(C)C: 25.0
- N[C@H](C(=O)NCC1CC1)C1CC1: 28.2
- CC(=O)NN1CC[C@H](C2CC2)C1: 32.4

### C10H13NOS (±0.2 kcal/mol)

- C=C[C@H](N)OC/C=C/c1cccs1: 0.0
- C=C[C@H](N)OC/C=C\c1cccs1: 1.6

### C14H16N6O3 (±0.3 kcal/mol)

- O=C(N[C@H](O)N1CC[C@@H](/C=N\O)C1)c1ccc2ncnnc2c1: 0.0
- O=C(N[C@H](O)N1CC[C@H](/C=N\O)C1)c1ccc2ncnnc2c1: 0.2
- O=C(N[C@H](O)N1CC[C@@H](/C=N/O)C1)c1ccc2ncnnc2c1: 0.2
- O=C(N[C@H](O)N1CC[C@H](/C=N/O)C1)c1ccc2ncnnc2c1: 0.3

### C5H10ClNOS (±0.19 kcal/mol)

- CO/C(CSC)=N/CCl: 0.0
- CO/C(CSC)=N\CCl: 3.5

### C12H13N (±0.6 kcal/mol)

- Cc1ccc(-c2ccc(C)[nH]2)cc1: 0.0
- C=Cc1cc2cccc(CC)c2[nH]1: 7.2
- C=Cc1cccc2cc(CC)[nH]c12: 8.4
- Cc1cc2cccc(C3CC3)c2[nH]1: 15.3
- Cc1cccc2cc(C3CC3)[nH]c12: 15.7

### C13H22 (±0.2 kcal/mol)

- C1CC[C@H]2C[C@H]3CCC[C@@H]3C[C@@H]2C1: 0.0
- C1CC[C@H]2C[C@H]3CCC[C@H]3C[C@@H]2C1: 0.6
- C1CC[C@@H]2C[C@H]3CCC[C@H]3C[C@@H]2C1: 3.5
- C1CC[C@H]2C[C@@H]3CCC[C@H]3C[C@@H]2C1: 6.3